Conformers, calculated (gas phase, atoms numbered as in the SMILES, hydrogens last, from a machine-learned potential, ±0.1 kcal/mol)

**C[S@@](=O)[P@@H]C[Si](C)(C)C**

{"conformer": "1", "shape": "C1-S2-P4-C5 -162°; S2-P4-C5-Si6 158°; P4-C5-Si6-C7 59°", "relative_energy_kcal_per_mol": 0.00}
{"conformer": "2", "shape": "C1-S2-P4-C5 -158°; S2-P4-C5-Si6 -86°; P4-C5-Si6-C7 -63°", "relative_energy_kcal_per_mol": 0.78}

**C[S@@](=O)[P@@H]Cc1ccc(N)cc1**

{"conformer": "1", "shape": "C1-S2-P4-C5 -159°; S2-P4-C5-C6 -72°; P4-C5-C6-C7 101°; C8-C9-N10-H21 -26°", "relative_energy_kcal_per_mol": 0.00}
{"conformer": "2", "shape": "C1-S2-P4-C5 -158°; S2-P4-C5-C6 -73°; P4-C5-C6-C7 98°; C8-C9-N10-H21 156°", "relative_energy_kcal_per_mol": 0.01}
{"conformer": "3", "shape": "C1-S2-P4-C5 -163°; S2-P4-C5-C6 157°; P4-C5-C6-C7 86°; C8-C9-N10-H21 27°", "relative_energy_kcal_per_mol": 0.79}
{"conformer": "4", "shape": "C1-S2-P4-C5 -162°; S2-P4-C5-C6 157°; P4-C5-C6-C7 82°; C8-C9-N10-H21 -28°", "relative_energy_kcal_per_mol": 0.82}

**C[S@@](=O)[P@H]Cc1ccc(N)cc1**

{"conformer": "1", "shape": "C1-S2-P4-C5 -92°; S2-P4-C5-C6 83°; P4-C5-C6-C7 68°; C8-C9-N10-H21 -157°", "relative_energy_kcal_per_mol": 0.00}
{"conformer": "2", "shape": "C1-S2-P4-C5 -80°; S2-P4-C5-C6 -145°; P4-C5-C6-C7 91°; C8-C9-N10-H21 156°", "relative_energy_kcal_per_mol": 1.12}
{"conformer": "3", "shape": "C1-S2-P4-C5 -170°; S2-P4-C5-C6 -58°; P4-C5-C6-C7 95°; C8-C9-N10-H21 26°", "relative_energy_kcal_per_mol": 2.17}
{"conformer": "4", "shape": "C1-S2-P4-C5 -170°; S2-P4-C5-C6 -57°; P4-C5-C6-C7 96°; C8-C9-N10-H21 -27°", "relative_energy_kcal_per_mol": 2.20}
{"conformer": "5", "shape": "C1-S2-P4-C5 179°; S2-P4-C5-C6 -168°; P4-C5-C6-C7 89°; C8-C9-N10-H21 -156°", "relative_energy_kcal_per_mol": 3.41}

**C[S@@](=O)[P@@H]Cc1ccccc1**

{"conformer": "1", "shape": "C1-S2-P4-C5 -157°; S2-P4-C5-C6 -74°; P4-C5-C6-C7 99°", "relative_energy_kcal_per_mol": 0.00}
{"conformer": "2", "shape": "C1-S2-P4-C5 -162°; S2-P4-C5-C6 156°; P4-C5-C6-C7 83°", "relative_energy_kcal_per_mol": 0.77}

**C[S@@](=O)[P@H]Cc1ccccc1**

{"conformer": "1", "shape": "C1-S2-P4-C5 -93°; S2-P4-C5-C6 85°; P4-C5-C6-C7 70°", "relative_energy_kcal_per_mol": 0.00}
{"conformer": "2", "shape": "C1-S2-P4-C5 -81°; S2-P4-C5-C6 -143°; P4-C5-C6-C7 89°", "relative_energy_kcal_per_mol": 1.04}
{"conformer": "3", "shape": "C1-S2-P4-C5 -169°; S2-P4-C5-C6 -59°; P4-C5-C6-C7 95°", "relative_energy_kcal_per_mol": 2.08}

**CSC[P@@H]CF**

{"conformer": "1", "shape": "C1-S2-C3-P4 73°; S2-C3-P4-C5 77°; C3-P4-C5-F6 51°", "relative_energy_kcal_per_mol": 0.00}
{"conformer": "2", "shape": "C1-S2-C3-P4 -72°; S2-C3-P4-C5 -171°; C3-P4-C5-F6 48°", "relative_energy_kcal_per_mol": 0.99}
{"conformer": "3", "shape": "C1-S2-C3-P4 82°; S2-C3-P4-C5 -160°; C3-P4-C5-F6 50°", "relative_energy_kcal_per_mol": 1.51}
{"conformer": "4", "shape": "C1-S2-C3-P4 179°; S2-C3-P4-C5 -170°; C3-P4-C5-F6 50°", "relative_energy_kcal_per_mol": 2.02}
{"conformer": "5", "shape": "C1-S2-C3-P4 -73°; S2-C3-P4-C5 -172°; C3-P4-C5-F6 -82°", "relative_energy_kcal_per_mol": 2.58}